# Deprotonation enthalpies of CC#Cc1cc(C(N)=O)on1 (computed, isolated molecules, 298.15 K, from a machine-learned potential, ±2 kJ/mol)

ion formed: atom; deprotonation enthalpy (kJ/mol)
- CC#Cc1cc(C([NH-])=O)on1: N; 1460